Computed positions (bohr), a relaxed molecule. Atoms in the order of the SMILES, hydrogens last

C=CCCN(C)C(=O)CC(=C)C

atom x y z
C1 -3.850 -0.125 -3.757
C2 -1.352 -0.327 -3.520
C3 0.011 -2.769 -3.111
C4 1.503 -2.818 -0.631
N5 -0.087 -2.442 1.568
C6 -2.171 -4.191 1.894
C7 0.115 -0.499 3.241
O8 -1.447 -0.176 4.914
C9 2.364 1.284 3.026
C10 1.979 3.360 1.109
C11 3.768 3.933 -0.573
C12 -0.480 4.755 1.251
H13 -5.057 -1.776 -3.681
H14 -4.750 1.684 -4.046
H15 -0.194 1.363 -3.590
H16 -1.334 -4.331 -3.163
H17 1.362 -3.089 -4.642
H18 2.934 -1.350 -0.684
H19 2.464 -4.640 -0.468
H20 -1.563 -6.070 1.307
H21 -3.811 -3.637 0.774
H22 -2.710 -4.214 3.871
H23 2.504 2.130 4.897
H24 4.118 0.275 2.645
H25 3.520 5.467 -1.901
H26 5.535 2.904 -0.645
H27 -0.528 6.302 -0.102
H28 -2.060 3.486 0.868
H29 -0.779 5.506 3.146

Bonds of each atom but hydrogen, with their lengths:
C1: C2 2.517, H13 2.047, H14 2.041
C2: C1 2.517, C3 2.826, H15 2.050
C3: C2 2.826, C4 2.895, H16 2.062, H17 2.067
C4: C3 2.895, N5 2.740, H18 2.051, H19 2.066
N5: C4 2.740, C6 2.740, C7 2.572
C6: N5 2.740, H20 2.060, H21 2.062, H22 2.049
C7: N5 2.572, O8 2.312, C9 2.878
O8: C7 2.312
C9: C7 2.878, C10 2.852, H23 2.058, H24 2.059
C10: C9 2.852, C11 2.522, C12 2.831
C11: C10 2.522, H25 2.044, H26 2.046
C12: C10 2.831, H27 2.056, H28 2.062, H29 2.060

Angles: C1–C2–C3 124°, C2–C3–C4 113°, C3–C4–N5 113°, C4–N5–C6 117°, C4–N5–C7 125°, C6–N5–C7 118°, N5–C7–O8 122°, N5–C7–C9 119°, O8–C7–C9 120°, C7–C9–C10 113°, C9–C10–C11 121°, C9–C10–C12 116°, C11–C10–C12 123°